Calculated positions (Å) and forces (kcal/mol/Å, ±0.2), a distorted molecule. Atoms in the order of the SMILES, hydrogens last

## CO[C@@H]1N[C@H]1CF

Energy above the relaxed shape: 12.0 kcal/mol

atom x y z Fx Fy Fz
C1 -1.097 -1.506 1.755 -0.6 -0.4 0.3
O2 -1.277 -0.391 0.898 -0.1 0.7 -0.5
C3 -0.231 -0.267 0.013 0.3 -2.2 -0.3
N4 1.011 0.291 0.553 -0.8 -0.1 -0.3
C5 0.182 1.079 -0.379 5.1 4.5 -0.6
C6 0.682 1.373 -1.760 54.7 52.6 1.3
F7 1.313 0.253 -2.287 -1.5 6.9 2.4
H8 -1.070 -2.435 1.180 0.3 -0.1 0.1
H9 -1.947 -1.527 2.430 0.3 0.0 -0.2
H10 -0.174 -1.403 2.326 0.1 0.1 0.0
H11 -0.131 -1.081 -0.699 -0.1 0.0 0.1
H12 1.794 -0.109 0.045 -0.2 0.5 0.0
H13 -0.330 1.906 0.096 0.1 0.0 -0.4
H14 -0.140 1.636 -2.423 3.4 3.4 -0.9
H15 1.560 2.342 -1.744 -60.9 -66.0 -1.0

Bond to hydrogen, length, relaxed length, force on H away from its neighbour:
C1–H8 1.093 1.093 0.0
C1–H9 1.086 1.086 -0.4
C1–H10 1.090 1.090 0.1
C3–H11 1.086 1.086 -0.1
N4–H12 1.015 1.015 -0.4
C5–H13 1.082 1.082 -0.2
C6–H14 1.088 1.088 -1.2
C6–H15 1.308 1.090 -89.8